## Conformers (calculated, isolated molecules, atoms numbered as in the SMILES, hydrogens last, ±0.1 kcal/mol)

### C=CN1[C@H](O)SCC[C@]1(N)S(C)(=O)=O

conformer	shape	ΔE (kcal/mol)
1	C1-C2-N3-C4 18°; N3-C4-O5-H19 -73°; C8-C9-N10-H24 -53°; C8-C9-S11-C12 -172°; hydrogen bond O5-H···O13 1.92 Å	0.00
2	C1-C2-N3-C4 16°; N3-C4-O5-H19 -165°; C8-C9-N10-H24 -58°; C8-C9-S11-C12 -78°	0.30
3	C1-C2-N3-C4 169°; N3-C4-O5-H19 -157°; C8-C9-N10-H24 -64°; C8-C9-S11-C12 -99°	2.54
4	C1-C2-N3-C4 175°; N3-C4-O5-H19 -158°; C8-C9-N10-H24 98°; C8-C9-S11-C12 -100°; hydrogen bond N10-H···O14 2.14 Å	4.51

### C=CN1[C@H]2[C@H](O[C@H](C)C=O)[C@@H](C)NC[C@H]2NCC[C@@H]1S(C)(=O)=O

conformer	shape	ΔE (kcal/mol)
1	C1-C2-N3-C4 3°; C4-C5-O6-C7 130°; C5-O6-C7-C8 -79°; O6-C7-C9-O10 170°; C18-C19-S20-C21 159°; N3 on C4 equatorial; O6 on C5 equatorial; C12 on C11 equatorial; N16 on C15 axial	0.00
2	C1-C2-N3-C4 176°; C4-C5-O6-C7 134°; C5-O6-C7-C8 -85°; O6-C7-C9-O10 -4°; C18-C19-S20-C21 120°; N3 on C4 equatorial; O6 on C5 equatorial; C12 on C11 equatorial; N16 on C15 axial	0.25
3	C1-C2-N3-C4 -178°; C4-C5-O6-C7 136°; C5-O6-C7-C8 -81°; O6-C7-C9-O10 -2°; C18-C19-S20-C21 169°; N3 on C4 equatorial; O6 on C5 equatorial; C12 on C11 equatorial; N16 on C15 axial	0.57
4	C1-C2-N3-C4 -6°; C4-C5-O6-C7 91°; C5-O6-C7-C8 -175°; O6-C7-C9-O10 3°; C18-C19-S20-C21 -132°; N3 on C4 equatorial; O6 on C5 equatorial; C12 on C11 equatorial; N16 on C15 axial	0.79
5	C1-C2-N3-C4 151°; C4-C5-O6-C7 -72°; C5-O6-C7-C8 -170°; O6-C7-C9-O10 -148°; C18-C19-S20-C21 64°; N3 on C4 equatorial; O6 on C5 equatorial; C12 on C11 equatorial; N16 on C15 axial	2.83

### C=CN1[C@H]2[C@H](O[C@H](C)C=O)[C@@H](C)NC[C@@H]2NCC[C@@H]1S(C)(=O)=O

conformer	shape	ΔE (kcal/mol)
1	C1-C2-N3-C4 -24°; C4-C5-O6-C7 86°; C5-O6-C7-C8 -177°; O6-C7-C9-O10 3°; C18-C19-S20-C21 72°; N3 on C4 equatorial; O6 on C5 equatorial; C12 on C11 equatorial; N16 on C15 equatorial	0.00
2	C1-C2-N3-C4 -171°; C4-C5-O6-C7 88°; C5-O6-C7-C8 180°; O6-C7-C9-O10 5°; C18-C19-S20-C21 -61°; N3 on C4 equatorial; O6 on C5 equatorial; C12 on C11 equatorial; N16 on C15 equatorial	0.69
3	C1-C2-N3-C4 8°; C4-C5-O6-C7 86°; C5-O6-C7-C8 -173°; O6-C7-C9-O10 2°; C18-C19-S20-C21 65°; N3 on C4 equatorial; O6 on C5 equatorial; C12 on C11 equatorial; N16 on C15 equatorial	3.43
4	C1-C2-N3-C4 -33°; C4-C5-O6-C7 136°; C5-O6-C7-C8 -111°; O6-C7-C9-O10 -176°; C18-C19-S20-C21 -81°; N3 on C4 equatorial; O6 on C5 equatorial; C12 on C11 equatorial; N16 on C15 equatorial	4.19
5	C1-C2-N3-C4 -155°; C4-C5-O6-C7 -88°; C5-O6-C7-C8 -177°; O6-C7-C9-O10 -122°; C18-C19-S20-C21 -159°; N3 on C4 equatorial; O6 on C5 equatorial; C12 on C11 equatorial; N16 on C15 equatorial	4.24

### C=CN1[C@H]2[C@@H](O[C@H](C)C=O)[C@@H](C)NC[C@H]2NCC[C@H]1S(C)(=O)=O

conformer	shape	ΔE (kcal/mol)
1	C1-C2-N3-C4 -15°; C4-C5-O6-C7 -102°; C5-O6-C7-C8 -80°; O6-C7-C9-O10 -148°; C18-C19-S20-C21 71°; N3 on C4 equatorial; O6 on C5 axial; C12 on C11 equatorial; N16 on C15 axial; hydrogen bond N16-H···O6 2.18 Å	0.00
2	C1-C2-N3-C4 3°; C4-C5-O6-C7 -135°; C5-O6-C7-C8 -170°; O6-C7-C9-O10 -153°; C18-C19-S20-C21 -60°; N3 on C4 equatorial; O6 on C5 axial; C12 on C11 equatorial; N16 on C15 axial; hydrogen bond N16-H···O6 2.02 Å	1.09
3	C1-C2-N3-C4 -97°; C4-C5-O6-C7 -141°; C5-O6-C7-C8 -149°; O6-C7-C9-O10 17°; C18-C19-S20-C21 67°; N3 on C4 equatorial; O6 on C5 axial; C12 on C11 equatorial; N16 on C15 axial; hydrogen bond N16-H···O6 2.07 Å	3.15
4	C1-C2-N3-C4 -144°; C4-C5-O6-C7 -74°; C5-O6-C7-C8 -152°; O6-C7-C9-O10 -125°; C18-C19-S20-C21 -87°; N3 on C4 axial; O6 on C5 equatorial; C12 on C11 axial; N16 on C15 equatorial	4.74
5	C1-C2-N3-C4 -159°; C4-C5-O6-C7 -95°; C5-O6-C7-C8 -167°; O6-C7-C9-O10 -99°; C18-C19-S20-C21 -106°	4.77

### C=CN1[C@H]2CCN[C@H]2C[C@]2(CO[C@@]34NCC[C@@H]3S4)CCSC[C@@H]12

conformer	shape	ΔE (kcal/mol)
1	C1-C2-N3-C4 9°; C9-C10-C11-O12 -78°; C10-C11-O12-C13 85°; C11-O12-C13-N14 37°; C9 on C10 equatorial; C11 on C10 axial; N3 on C23 equatorial; hydrogen bond N14-H···N7 2.12 Å	0.00
2	C1-C2-N3-C4 -5°; C9-C10-C11-O12 -58°; C10-C11-O12-C13 162°; C11-O12-C13-N14 70°; C9 on C10 equatorial; C11 on C10 axial; N3 on C23 equatorial	2.55
3	C1-C2-N3-C4 -3°; C9-C10-C11-O12 -57°; C10-C11-O12-C13 -169°; C11-O12-C13-N14 -62°; C9 on C10 equatorial; C11 on C10 axial; N3 on C23 equatorial	3.15
4	C1-C2-N3-C4 4°; C9-C10-C11-O12 -45°; C10-C11-O12-C13 -109°; C11-O12-C13-N14 -40°; C9 on C10 equatorial; C11 on C10 axial; N3 on C23 equatorial	3.92
5	C1-C2-N3-C4 -1°; C9-C10-C11-O12 59°; C10-C11-O12-C13 161°; C11-O12-C13-N14 73°; C9 on C10 equatorial; C11 on C10 axial; N3 on C23 equatorial	4.21

### C=CN1[C@H]2CCN[C@H]2C[C@@]2(CO[C@]34NCC[C@H]3S4)CCSC[C@@H]12

conformer	shape	ΔE (kcal/mol)
1	C1-C2-N3-C4 -2°; C9-C10-C11-O12 67°; C10-C11-O12-C13 -159°; C11-O12-C13-N14 -65°; C9 on C10 equatorial; C11 on C10 axial; N3 on C23 axial	0.00
2	C1-C2-N3-C4 7°; C9-C10-C11-O12 57°; C10-C11-O12-C13 -173°; C11-O12-C13-N14 -65°; C9 on C10 equatorial; C11 on C10 axial; N3 on C23 axial	0.78
3	C1-C2-N3-C4 3°; C9-C10-C11-O12 58°; C10-C11-O12-C13 -175°; C11-O12-C13-N14 -70°	4.26
4	C1-C2-N3-C4 -13°; C9-C10-C11-O12 -179°; C10-C11-O12-C13 -180°; C11-O12-C13-N14 67°	4.56
5	C1-C2-N3-C4 3°; C9-C10-C11-O12 -81°; C10-C11-O12-C13 95°; C11-O12-C13-N14 -93°	5.28